Vibrations of CO[C@@H]1CC[C@@H](F)c2cc3c(c(N)c21)C[C@H](S)NC3, C14H19FN2OS, calculated (isolated molecules, harmonic)

Vibrational wavenumbers, cm⁻¹: 40, 53, 62, 89, 117, 146, 148, 182, 202, 210, 224, 268, 272, 292, 311, 334, 343, 350, 380, 413, 421, 438, 456, 476, 498, 526, 546, 571, 604, 638, 643, 659, 692, 716, 748, 781, 806, 866, 877, 899, 925, 942, 948, 959, 980, 1011, 1047, 1061, 1070, 1079, 1119, 1125, 1136, 1150, 1171, 1185, 1188, 1207, 1222, 1223, 1227, 1248, 1251, 1266, 1300, 1312, 1329, 1342, 1348, 1357, 1369, 1376, 1382, 1394, 1400, 1409, 1466, 1474, 1478, 1482, 1494, 1500, 1502, 1507, 1517, 1533, 1624, 1656, 1670, 2693, 2940, 2942, 3016, 3016, 3026, 3029, 3048, 3052, 3059, 3080, 3086, 3106, 3109, 3139, 3193, 3529, 3540, 3677
Zero-point energy: 835 kJ/mol
Entropy at 298.15 K (vibrations below 60 cm^-1 counted as 60): 557.1 J/(mol K)
Rotational constants (GHz): 0.628, 0.203, 0.162